# Computed heats of reaction (gas phase, 298.15 K, ±0.5 kcal/mol)

reaction: heat of reaction (kcal/mol)
COC=CCCN + water, O = COCC(O)CCN: -9.0
NCCC(O)COCCl + hydrogen chloride, Cl = COCC(O)CCN + chlorine, ClCl: 33.1
CCCN + COCCO = COCC(O)CCN + methane, C: -7.8
ethylamine, CCN + COCC(C)O = COCC(O)CCN + methane, C: -3.3
COCC(=O)CCN + hydrogen, [H][H] = COCC(O)CCN: -16.5
COC(Cl)C(O)CCN + hydrogen chloride, Cl = COCC(O)CCN + chlorine, ClCl: 32.1
COCC=CCN + water, O = COCC(O)CCN: -13.6
ethylamine, CCN + fluoromethane, CF = NCCF + methane, C: -6.5
NCC(F)Cl + hydrogen chloride, Cl = NCCF + chlorine, ClCl: 31.9
CCF + methylamine, CN = NCCF + methane, C: -4.6
NC(Cl)CF + hydrogen chloride, Cl = NCCF + chlorine, ClCl: 33.6
O=S(=O)(CCl)NCF + hydrogen chloride, Cl = CS(=O)(=O)NCF + chlorine, ClCl: 23.1
CS(=O)(=O)NC(F)Cl + hydrogen chloride, Cl = CS(=O)(=O)NCF + chlorine, ClCl: 27.5
CC1CC1CC(S)Br = CC1CC1C=CS + hydrogen bromide, Br: 14.2
CC1CC1C1CC=CCC1S = CC1CC1C=CS + 1,3-butadiene, C=CC=C: 39.7
C=CS + CC1CC1C = CC1CC1C=CS + methane, C: -5.7
CC1CC1C(O)CS = CC1CC1C=CS + water, O: 10.9
CC1CC1C(Cl)CS = CC1CC1C=CS + hydrogen chloride, Cl: 15.4
CC1CC1CC(S)Cl = CC1CC1C=CS + hydrogen chloride, Cl: 12.4
CC1CC1CCS = CC1CC1C=CS + hydrogen, [H][H]: 27.6
CCCCC=CS = CC1CC1C=CS + hydrogen, [H][H]: 33.9
acetamide, CC(N)=O + methyl acetate, COC(C)=O = COC(=O)CC(N)=O + methane, C: -2.7
methanol, CO + NC(=O)CC(=O)O = COC(=O)CC(N)=O + water, O: -5.3
CCC(N)=O + methyl formate, COC=O = COC(=O)CC(N)=O + methane, C: -9.7
COC(=O)CC(=O)O + ammonia, N = COC(=O)CC(N)=O + water, O: -3.6
COC(=O)C(Cl)C(N)=O + hydrogen chloride, Cl = COC(=O)CC(N)=O + chlorine, ClCl: 21.9
NC(=O)CC(=O)OCCl + hydrogen chloride, Cl = COC(=O)CC(N)=O + chlorine, ClCl: 27.5
CS(=O)C(O)CCO = C=CC(O)S(C)=O + water, O: 9.6
CCC(O)S(C)=O = C=CC(O)S(C)=O + hydrogen, [H][H]: 30.8
CS(=O)C(O)CCBr = C=CC(O)S(C)=O + hydrogen bromide, Br: 17.8
CC(Br)C(O)S(C)=O = C=CC(O)S(C)=O + hydrogen bromide, Br: 19.0
CS(=O)C(O)CCCl = C=CC(O)S(C)=O + hydrogen chloride, Cl: 15.6
C=CC(=O)S(C)=O + hydrogen, [H][H] = C=CC(O)S(C)=O: -19.7
C=CC(O)S(=O)CCl + hydrogen chloride, Cl = C=CC(O)S(C)=O + chlorine, ClCl: 24.6
C=CC(O)(Cl)S(C)=O + hydrogen chloride, Cl = C=CC(O)S(C)=O + chlorine, ClCl: 31.5